Calculated forces (eV/Å, ±0.009) and positions (Å), distorted molecules. Atoms in the order of the SMILES, hydrogens last

C=CCCC(=O)N(C)CS(C)(=O)=O

Energy above the relaxed shape: 0.385 eV

C1: force (0.346, -0.105, 2.221); at (-0.404, -1.622, 1.737)
C2: force (-0.189, -0.451, 0.471); at (-0.033, -2.630, 0.973)
C3: force (0.125, 0.150, -1.962); at (-0.247, -2.755, -0.460)
C4: force (1.792, -0.398, -0.151); at (-0.908, -1.537, -1.127)
C5: force (-0.645, -0.282, -1.091); at (0.073, -0.360, -1.086)
O6: force (0.610, -0.301, 0.337); at (1.265, -0.522, -1.260)
N7: force (1.152, 1.250, -0.060); at (-0.454, 0.886, -1.017)
C8: force (-0.951, -0.617, 0.904); at (-1.850, 1.169, -0.870)
C9: force (0.623, -1.839, 0.403); at (0.494, 2.015, -0.961)
S10: force (0.802, 0.192, -3.225); at (0.934, 2.437, 0.772)
C11: force (-0.937, -0.862, 0.361); at (2.073, 1.201, 1.250)
O12: force (-1.645, -0.276, 1.643); at (-0.265, 2.317, 1.492)
O13: force (0.473, 0.347, 0.485); at (1.584, 3.702, 0.642)
H14: force (-0.213, 0.117, -1.265); at (-0.218, -1.666, 2.843)
H15: force (-0.274, 0.639, -0.314); at (-0.912, -0.757, 1.387)
H16: force (0.364, -0.264, 0.274); at (0.402, -3.493, 1.435)
H17: force (-0.231, 0.311, 0.175); at (0.715, -2.964, -0.961)
H18: force (-0.295, -0.242, 0.260); at (-0.835, -3.632, -0.711)
H19: force (0.058, 0.120, 0.115); at (-1.114, -1.764, -2.178)
H20: force (-1.163, 0.240, 0.592); at (-1.817, -1.303, -0.653)
H21: force (0.026, 0.267, -0.028); at (-2.040, 2.211, -1.064)
H22: force (0.024, 0.289, -0.512); at (-2.183, 0.941, 0.163)
H23: force (0.153, 0.109, -0.031); at (-2.457, 0.575, -1.556)
H24: force (-0.636, 0.089, 0.529); at (1.414, 1.774, -1.537)
H25: force (-0.517, 0.791, -0.224); at (0.058, 2.901, -1.348)
H26: force (0.148, -0.301, 0.041); at (2.332, 1.486, 2.269)
H27: force (0.378, 0.060, -0.208); at (2.915, 1.224, 0.587)
H28: force (0.623, 0.966, 0.264); at (1.547, 0.210, 1.181)

Cl/C=N\COc1ccccc1

Energy above the relaxed shape: 0.347 eV

Cl1: force (-0.028, 0.325, -0.268); at (0.712, -4.515, 0.552)
C2: force (0.138, -1.093, -0.588); at (0.936, -3.316, -0.751)
N3: force (-0.301, 0.303, 0.401); at (1.111, -2.097, -0.595)
C4: force (1.522, 0.290, -0.660); at (1.077, -1.546, 0.753)
O5: force (0.114, 0.082, 0.227); at (1.349, -0.177, 0.707)
C6: force (-0.621, -0.522, -0.452); at (0.346, 0.668, 0.328)
C7: force (2.497, -1.078, 1.276); at (-0.897, 0.244, -0.208)
C8: force (-3.037, 1.080, -1.129); at (-1.799, 1.171, -0.565)
C9: force (2.351, 0.697, 0.837); at (-1.583, 2.540, -0.470)
C10: force (-1.814, -4.387, -0.616); at (-0.312, 2.993, 0.042)
C11: force (-1.155, 1.560, -0.712); at (0.627, 2.010, 0.448)
H12: force (-0.042, 0.288, 0.599); at (0.953, -3.804, -1.738)
H13: force (-0.460, 0.168, -0.123); at (1.901, -1.992, 1.335)
H14: force (-0.943, -0.398, 0.516); at (0.137, -1.717, 1.212)
H15: force (-0.194, -0.067, -0.175); at (-1.089, -0.810, -0.295)
H16: force (0.931, 0.329, 0.323); at (-2.784, 0.823, -0.960)
H17: force (-0.319, -0.023, -0.075); at (-2.293, 3.275, -0.796)
H18: force (0.606, 2.460, 0.210); at (-0.095, 3.988, 0.076)
H19: force (0.752, -0.015, 0.406); at (1.579, 2.343, 0.774)

CC(=O)/C=C/C=N\CC(=O)O

Energy above the relaxed shape: 4.957 eV

C1: force (-2.736, -4.708, 2.949); at (0.994, -1.254, 2.811)
C2: force (3.606, -1.086, -1.551); at (1.796, -1.693, 1.695)
O3: force (-2.582, 1.265, 0.091); at (2.865, -2.346, 1.851)
C4: force (11.506, -8.264, 5.212); at (1.532, -1.283, 0.263)
C5: force (-11.068, 7.571, -1.303); at (0.650, -0.574, -0.072)
C6: force (-1.480, 4.092, -4.909); at (0.411, -0.133, -1.350)
N7: force (8.145, -5.313, -2.489); at (-0.523, 0.746, -1.838)
C8: force (-2.498, -3.121, 7.911); at (-1.425, 1.343, -1.151)
C9: force (-6.955, 2.467, 0.830); at (-2.343, 2.128, -1.817)
O10: force (2.095, -0.351, -2.226); at (-3.282, 2.597, -1.133)
O11: force (-6.559, 3.816, 1.732); at (-2.277, 2.208, -3.129)
H12: force (2.882, -0.206, 0.233); at (-0.196, -1.531, 2.694)
H13: force (-1.232, 0.615, -2.207); at (1.451, -1.697, 3.813)
H14: force (0.312, 4.103, 0.046); at (0.813, -0.292, 3.018)
H15: force (-0.953, -0.038, -0.382); at (2.443, -1.578, -0.288)
H16: force (-0.319, -0.136, 0.460); at (-0.068, -0.218, 0.650)
H17: force (-0.814, -0.137, -0.343); at (1.240, -0.367, -2.031)
H18: force (0.844, 0.242, 0.555); at (-1.156, 1.941, -0.295)
H19: force (0.752, 2.836, -2.102); at (-2.035, 0.350, -0.378)
H20: force (7.051, -3.646, -2.507); at (-1.530, 1.840, -3.332)

CC(=O)O[C@H]1CN1

Energy above the relaxed shape: 5.277 eV

C1: force (-0.336, 0.550, -5.660); at (-0.624, 2.089, 1.281)
C2: force (-16.327, 3.005, -1.405); at (0.264, 1.050, 0.531)
O3: force (17.194, -2.053, 2.101); at (1.311, 0.890, 0.623)
O4: force (-2.541, 5.149, 2.181); at (-0.478, 0.272, -0.396)
C5: force (2.787, 0.867, 5.855); at (0.256, -0.611, -1.000)
C6: force (11.436, 2.341, -17.149); at (0.304, -1.964, -0.134)
N7: force (-6.762, -8.670, -4.109); at (-0.384, -1.578, -1.404)
H8: force (0.950, -1.260, 2.133); at (-1.117, 2.674, 0.332)
H9: force (-0.797, 0.006, 1.471); at (-1.443, 1.528, 1.634)
H10: force (-0.015, -0.451, 1.024); at (-0.051, 2.871, 1.747)
H11: force (4.755, 2.188, -2.083); at (1.116, -0.416, -1.407)
H12: force (-1.248, 1.076, 1.388); at (1.186, -2.620, -0.464)
H13: force (-9.185, -2.697, 13.295); at (-0.154, -2.119, 0.565)
H14: force (0.089, -0.048, 0.958); at (-0.171, -2.010, -2.305)

C=NC(=O)CB(O)O

Energy above the relaxed shape: 0.292 eV

C1: force (-6.112, 0.401, 3.576); at (2.515, -0.779, 0.464)
N2: force (2.313, -0.288, -0.015); at (1.309, -0.546, -0.003)
C3: force (0.455, -0.038, 0.086); at (0.195, -0.543, 0.911)
O4: force (-0.011, -0.055, 0.027); at (0.070, -1.399, 1.750)
C5: force (0.030, 0.004, -0.030); at (-0.777, 0.555, 0.633)
B6: force (0.001, 0.000, -0.012); at (-1.370, 0.527, -0.845)
O7: force (-0.016, 0.005, 0.006); at (-2.647, 0.962, -1.009)
O8: force (0.001, 0.002, -0.014); at (-0.646, 0.131, -1.919)
H9: force (2.887, -0.128, -2.340); at (3.319, -0.817, -0.125)
H10: force (0.442, 0.117, -1.300); at (2.568, -0.938, 1.585)
H11: force (0.020, -0.007, -0.008); at (-1.562, 0.544, 1.384)
H12: force (-0.007, -0.007, 0.006); at (-0.236, 1.505, 0.709)
H13: force (0.000, -0.001, -0.005); at (-2.907, 0.942, -1.933)
H14: force (-0.003, -0.005, 0.023); at (0.241, -0.151, -1.651)

CS(=O)(=O)C[C@H](O)[C@H](O)CCO

Energy above the relaxed shape: 2.559 eV

C1: force (-1.730, 5.633, -3.068); at (-3.782, -0.958, 1.066)
S2: force (-2.107, -3.555, -1.451); at (-2.438, 0.259, 0.459)
O3: force (0.876, 1.696, 1.727); at (-2.331, 1.242, 1.449)
O4: force (0.708, -0.941, 1.493); at (-2.802, 0.710, -0.898)
C5: force (-1.786, 4.853, -7.664); at (-0.997, -0.911, 0.394)
C6: force (-2.946, -1.612, 2.613); at (0.109, -0.042, -0.448)
O7: force (3.324, -1.820, -1.442); at (-0.237, 0.124, -1.749)
C8: force (0.996, -0.075, 2.119); at (1.363, -0.754, -0.260)
O9: force (-1.167, -1.488, -2.489); at (1.655, -0.880, 1.204)
C10: force (1.161, 0.563, -0.760); at (2.457, -0.115, -1.003)
C11: force (-5.696, -1.210, 2.992); at (2.749, 1.342, -0.735)
O12: force (0.142, -1.259, 0.590); at (2.832, 1.568, 0.679)
H13: force (2.107, -2.160, -0.329); at (-4.712, -0.172, 1.160)
H14: force (0.980, -1.240, 2.756); at (-3.613, -1.383, 1.966)
H15: force (-0.437, -0.831, -0.629); at (-3.900, -1.615, 0.247)
H16: force (1.619, -1.774, 5.459); at (-0.754, -1.131, 1.298)
H17: force (-0.298, -1.044, 0.344); at (-1.294, -1.609, -0.364)
H18: force (0.563, 1.580, 0.861); at (0.107, 0.881, 0.050)
H19: force (-3.270, 1.419, -0.117); at (-1.066, 0.480, -1.831)
H20: force (-0.658, -0.946, -0.334); at (1.370, -1.762, -0.594)
H21: force (0.925, 1.995, 0.779); at (1.979, -0.037, 1.410)
H22: force (0.402, -0.196, 0.597); at (2.229, -0.190, -2.087)
H23: force (1.454, -0.419, -0.411); at (3.265, -0.728, -0.696)
H24: force (4.673, 1.763, -2.772); at (3.556, 1.668, -1.155)
H25: force (0.190, 0.563, -0.309); at (1.852, 1.846, -1.091)
H26: force (-0.025, 0.503, -0.551); at (2.838, 2.469, 0.979)